Computed conformers (gas phase, atoms numbered as in the SMILES, hydrogens last, ±0.004 eV)

**CC(C)/C=C/C=C\C=C/[SiH3]**

conformer  shape                                                   energy above the lowest (eV)
1          C1-C2-C4-C5 -118°; C4-C5-C6-C7 -180°; C6-C7-C8-C9 179°  0.000
2          C1-C2-C4-C5 -3°; C4-C5-C6-C7 179°; C6-C7-C8-C9 179°     0.010
3          C1-C2-C4-C5 4°; C4-C5-C6-C7 -175°; C6-C7-C8-C9 52°      0.101
4          C1-C2-C4-C5 -2°; C4-C5-C6-C7 -176°; C6-C7-C8-C9 52°     0.106

**CC(C)/C=C/C=C\C=C\[SiH3]**

conformer  shape                                                   energy above the lowest (eV)
1          C1-C2-C4-C5 119°; C4-C5-C6-C7 -180°; C6-C7-C8-C9 -180°  0.000
2          C1-C2-C4-C5 3°; C4-C5-C6-C7 -179°; C6-C7-C8-C9 179°     0.010
3          C1-C2-C4-C5 -119°; C4-C5-C6-C7 -42°; C6-C7-C8-C9 174°   0.129
4          C1-C2-C4-C5 -120°; C4-C5-C6-C7 -176°; C6-C7-C8-C9 41°   0.141
5          C1-C2-C4-C5 2°; C4-C5-C6-C7 -175°; C6-C7-C8-C9 41°      0.148

**CC(C)/C=C/C=C/C=C/c1ccc(N)cc1**

conformer  shape                                                                                              energy above the lowest (eV)
1          C1-C2-C4-C5 119°; C4-C5-C6-C7 180°; C6-C7-C8-C9 180°; C8-C9-C10-C11 179°; C12-C13-N14-H32 -156°    0.000
2          C1-C2-C4-C5 -3°; C4-C5-C6-C7 179°; C6-C7-C8-C9 179°; C8-C9-C10-C11 -1°; C12-C13-N14-H32 -27°       0.013
3          C1-C2-C4-C5 118°; C4-C5-C6-C7 28°; C6-C7-C8-C9 -179°; C8-C9-C10-C11 180°; C12-C13-N14-H32 -157°    0.136
4          C1-C2-C4-C5 125°; C4-C5-C6-C7 -23°; C6-C7-C8-C9 -179°; C8-C9-C10-C11 -173°; C12-C13-N14-H32 -156°  0.155

**CC(C)/C=C/C=C/C=C\c1ccc(N)cc1**

conformer  shape                                                                                              energy above the lowest (eV)
1          C1-C2-C4-C5 122°; C4-C5-C6-C7 -179°; C6-C7-C8-C9 176°; C8-C9-C10-C11 -39°; C12-C13-N14-H32 157°    0.000
2          C1-C2-C4-C5 -120°; C4-C5-C6-C7 -179°; C6-C7-C8-C9 176°; C8-C9-C10-C11 -38°; C12-C13-N14-H32 -156°  0.011
3          C1-C2-C4-C5 -125°; C4-C5-C6-C7 -180°; C6-C7-C8-C9 -176°; C8-C9-C10-C11 38°; C12-C13-N14-H32 -157°  0.011
4          C1-C2-C4-C5 119°; C4-C5-C6-C7 28°; C6-C7-C8-C9 175°; C8-C9-C10-C11 -38°; C12-C13-N14-H32 157°      0.131